## Computed geometry and vibrations (isolated molecules, Å, at the energy minimum)

### CC(C)(C)c1cscc1C(C)(C)C, C12H20S

Frequencies (harmonic, cm-1): 59, 99, 138, 162, 173, 185, 237, 244, 280, 286, 298, 304, 316, 331, 349, 379, 382, 401, 424, 430, 457, 510, 558, 561, 577, 679, 696, 761, 818, 820, 850, 925, 934, 941, 945, 951, 954, 959, 968, 1023, 1047, 1050, 1053, 1060, 1156, 1205, 1224, 1242, 1243, 1257, 1277, 1281, 1338, 1395, 1398, 1399, 1404, 1426, 1434, 1449, 1482, 1488, 1493, 1494, 1502, 1506, 1509, 1516, 1517, 1528, 1535, 1540, 1549, 3032, 3033, 3034, 3035, 3039, 3041, 3099, 3100, 3101, 3102, 3111, 3112, 3118, 3120, 3160, 3164, 3172, 3190, 3272, 3273
Zero-point energy: 769.6 kJ/mol
Entropy at 298.15 K (vibrations below 60 cm^-1 counted as 60): 477.7 J/(mol K)
Rotational constants (GHz): 0.789, 0.689, 0.439

33
CC(C)(C)c1cscc1C(C)(C)C
H 2.94 1.74 -0.14
H -1.32 -1.34 -0.85
C -0.34 1.12 0.37
C -0.34 2.46 0.71
H -2.75 1.88 1.65
H 0.06 -2.05 0.19
H -2.99 -0.97 -0.50
C 1.11 -0.76 -2.06
C 1.89 1.75 0.08
H -2.07 0.08 -1.57
H 0.04 -0.74 -2.20
H -2.50 -1.07 1.95
C 1.12 -1.86 0.21
H 1.49 -1.70 -2.47
C -2.01 -0.53 -0.67
C -2.83 1.29 0.73
H 1.44 -1.77 1.25
H -1.18 3.04 1.03
C -1.65 0.34 0.54
C 3.07 -0.64 -0.59
C 1.54 -0.62 -0.59
C 1.01 0.70 -0.02
H 1.62 -2.74 -0.21
H 1.54 0.06 -2.65
H -0.75 -1.22 1.82
H 3.49 0.12 -1.25
H -3.75 0.70 0.81
C -1.57 -0.51 1.82
S 1.18 3.21 0.60
H -2.94 1.97 -0.11
H 3.47 -0.50 0.41
H -1.45 0.14 2.69
H 3.42 -1.61 -0.96

### CC(C)(C)c1cscc1C(N)=O, C9H13NOS

Frequencies (harmonic, cm-1): 52, 81, 128, 156, 171, 224, 244, 273, 283, 323, 328, 336, 358, 369, 405, 433, 478, 538, 560, 582, 638, 701, 714, 741, 793, 830, 843, 901, 904, 950, 956, 968, 1035, 1054, 1060, 1103, 1156, 1196, 1247, 1255, 1283, 1336, 1398, 1400, 1402, 1428, 1472, 1485, 1498, 1500, 1512, 1520, 1533, 1555, 1620, 1754, 3028, 3029, 3034, 3097, 3100, 3108, 3111, 3143, 3153, 3245, 3260, 3598, 3737
Zero-point energy: 542.5 kJ/mol
Entropy at 298.15 K (vibrations below 60 cm^-1 counted as 60): 455.7 J/(mol K)
Rotational constants (GHz): 0.925, 0.843, 0.509

25
CC(C)(C)c1cscc1C(N)=O
C 0.82 0.15 0.06
H -0.65 0.87 3.09
H 2.05 -0.31 -3.05
C -0.54 -1.34 1.53
H 0.36 -1.79 1.95
C 2.08 0.61 0.32
H -0.87 -1.94 0.68
C -0.28 0.11 1.12
C -1.56 0.75 0.58
H 0.37 1.93 2.12
C 0.15 0.89 2.36
C -0.48 -0.83 -2.02
H -1.38 1.78 0.27
H -1.97 0.19 -0.26
N -0.70 -0.33 -3.27
H -0.30 0.55 -3.53
S 3.12 0.56 -1.04
H -1.32 -1.37 2.30
O -1.17 -1.72 -1.56
H 1.03 0.44 2.83
H -1.52 -0.65 -3.75
C 0.71 -0.24 -1.32
H 2.46 0.99 1.25
H -2.31 0.76 1.37
C 1.87 -0.06 -2.02

### CC(C)(C)c1cscc1C=O, C9H12OS

Frequencies (harmonic, cm-1): 80, 103, 165, 190, 227, 228, 266, 268, 298, 340, 345, 349, 413, 442, 460, 500, 550, 692, 698, 758, 761, 828, 840, 896, 916, 952, 955, 966, 1014, 1049, 1058, 1086, 1173, 1213, 1248, 1263, 1289, 1394, 1398, 1401, 1427, 1440, 1467, 1485, 1499, 1500, 1511, 1519, 1532, 1557, 1748, 2921, 3028, 3032, 3035, 3100, 3101, 3106, 3112, 3154, 3156, 3236, 3261
Zero-point energy: 496.4 kJ/mol
Entropy at 298.15 K (vibrations below 60 cm^-1 counted as 60): 428.1 J/(mol K)
Rotational constants (GHz): 1.290, 0.877, 0.590

23
CC(C)(C)c1cscc1C=O
C 1.50 1.96 -0.81
S 0.09 1.78 2.85
C -0.02 0.36 0.69
H -2.06 0.29 -1.14
C -1.27 -1.79 0.43
C 0.80 1.53 0.41
H -1.43 -1.03 -2.13
H 1.44 -1.88 0.13
H -2.21 -1.34 0.77
C 0.90 -1.48 -0.73
H 2.03 2.92 -0.67
O 1.55 1.40 -1.88
H 1.48 3.28 1.54
H -1.52 -2.58 -0.27
H 0.63 -2.32 -1.38
C 0.92 2.36 1.50
H -1.08 -0.32 2.49
C -0.46 0.40 1.98
H -0.54 0.49 -2.04
H -0.77 -2.25 1.28
H 1.55 -0.81 -1.29
C -1.15 -0.21 -1.47
C -0.38 -0.76 -0.27

### CC(C)(C)c1cscc1CO, C9H14OS

Frequencies (harmonic, cm-1): 58, 103, 130, 161, 205, 266, 277, 280, 297, 309, 334, 359, 374, 406, 418, 462, 517, 558, 632, 695, 723, 775, 818, 842, 895, 904, 947, 957, 966, 977, 1042, 1054, 1058, 1091, 1183, 1204, 1212, 1246, 1263, 1287, 1360, 1395, 1398, 1407, 1422, 1427, 1471, 1486, 1493, 1500, 1511, 1518, 1522, 1544, 1572, 3028, 3031, 3032, 3036, 3100, 3102, 3110, 3113, 3123, 3136, 3142, 3236, 3258, 3833
Zero-point energy: 559.8 kJ/mol
Entropy at 298.15 K (vibrations below 60 cm^-1 counted as 60): 439.8 J/(mol K)
Rotational constants (GHz): 1.205, 0.867, 0.584

25
CC(C)(C)c1cscc1CO
H -1.95 2.32 0.05
C -1.56 -1.13 -0.31
H 0.04 3.27 0.83
C 1.31 -0.07 -1.74
H -0.72 -0.05 1.98
C -0.05 -0.84 1.65
H -1.62 -1.30 -1.39
H 0.14 -3.15 0.36
C 0.57 0.13 -0.61
H -0.39 -1.76 2.13
H 1.27 3.38 -1.20
O -1.60 2.01 0.89
S 1.90 1.38 -2.43
H 0.52 -2.59 -1.26
C 0.49 1.54 -0.30
H 0.96 -0.63 2.00
H -2.11 -0.23 -0.06
H 1.55 -1.00 -2.21
H -2.04 -1.97 0.19
C -0.19 2.21 0.86
C -0.10 -1.02 0.13
H 1.66 -2.31 0.06
C 0.60 -2.34 -0.20
C 1.16 2.31 -1.21
H 0.17 1.82 1.81

### CC(C)(C)c1cscc1Cc1ccccc1, C15H18S

Frequencies (harmonic, cm-1): 29, 44, 56, 76, 138, 174, 212, 231, 250, 262, 269, 301, 313, 332, 357, 367, 411, 415, 461, 480, 504, 556, 578, 618, 633, 698, 708, 728, 741, 776, 809, 829, 844, 861, 884, 903, 916, 946, 953, 959, 967, 990, 1006, 1018, 1046, 1050, 1052, 1076, 1102, 1172, 1181, 1192, 1201, 1212, 1219, 1245, 1261, 1292, 1297, 1343, 1368, 1396, 1402, 1407, 1429, 1469, 1484, 1485, 1488, 1490, 1497, 1509, 1515, 1527, 1532, 1574, 1632, 1652, 3029, 3031, 3036, 3039, 3093, 3103, 3104, 3110, 3111, 3124, 3144, 3164, 3178, 3187, 3195, 3206, 3234, 3259
Zero-point energy: 758.1 kJ/mol
Entropy at 298.15 K (vibrations below 60 cm^-1 counted as 60): 513.7 J/(mol K)
Rotational constants (GHz): 0.715, 0.338, 0.276

34
CC(C)(C)c1cscc1Cc1ccccc1
H 1.88 0.42 0.46
H 1.83 2.16 0.17
H -1.43 2.77 1.91
C 0.40 -2.00 -1.12
H -1.34 2.41 0.18
C -0.72 -0.39 2.89
C 1.37 -2.61 -1.91
C -0.21 -0.59 -2.96
H -2.70 -2.29 0.74
H -0.26 -0.07 3.81
H 1.98 -3.40 -1.50
H 0.27 -2.32 -0.09
C 1.22 1.26 0.27
H -0.83 0.20 -3.36
C -0.40 -0.99 -1.63
H 0.88 -0.87 -4.78
C 1.55 -2.21 -3.23
C 0.21 1.45 1.40
H -0.18 3.52 0.91
S -1.75 -1.75 2.91
C 1.00 1.83 2.66
H 1.57 2.74 2.45
H 2.30 -2.68 -3.85
H -1.45 0.77 -1.03
C 0.75 -1.20 -3.75
H 1.70 1.05 2.94
H -2.45 -0.66 -1.15
C -2.06 -1.59 1.24
C -1.47 -0.30 -0.80
C -1.39 -0.54 0.68
C -0.60 0.18 1.65
C -0.74 2.60 1.08
H 0.74 1.09 -0.69
H 0.34 2.04 3.50

### CC(C)(C)c1cscc1N, C8H13NS

Frequencies (harmonic, cm-1): 66, 135, 184, 210, 213, 251, 262, 294, 320, 329, 346, 379, 413, 481, 511, 551, 580, 659, 703, 739, 783, 802, 845, 896, 904, 946, 952, 964, 1046, 1054, 1085, 1116, 1209, 1221, 1245, 1263, 1300, 1399, 1403, 1430, 1433, 1485, 1487, 1490, 1499, 1510, 1512, 1530, 1600, 1664, 3030, 3032, 3036, 3103, 3105, 3109, 3113, 3117, 3135, 3238, 3258, 3550, 3646
Zero-point energy: 515.4 kJ/mol
Entropy at 298.15 K (vibrations below 60 cm^-1 counted as 60): 419.3 J/(mol K)
Rotational constants (GHz): 1.820, 0.906, 0.699

23
CC(C)(C)c1cscc1N
N 2.02 -1.10 0.77
H -0.59 -1.87 1.01
S 1.57 2.78 1.10
C 0.22 2.05 0.34
C -0.11 -0.97 -1.59
H -2.61 0.00 -1.43
H 2.83 -1.23 1.36
H -2.37 1.21 -0.16
H -1.52 1.36 -1.71
C 2.33 1.26 1.31
C -1.87 0.66 -0.96
C 1.57 0.24 0.80
C -0.72 -0.19 -0.42
H -2.11 -1.75 0.15
H -0.86 -1.62 -2.03
H -0.59 2.67 0.01
H 3.29 1.19 1.78
H 0.23 -0.27 -2.36
H -1.74 -0.62 1.45
C 0.33 0.69 0.23
H 1.31 -1.76 1.02
C -1.32 -1.16 0.61
H 0.74 -1.57 -1.28